Vibrations of C#Cc1ccc(SC)nc1, C8H7NS, computed (gas phase, harmonic):

Frequencies (harmonic, cm-1): 68, 85, 121, 168, 203, 220, 324, 395, 401, 434, 521, 540, 596, 620, 651, 670, 747, 753, 814, 842, 954, 983, 991, 991, 1037, 1134, 1170, 1234, 1259, 1309, 1360, 1390, 1464, 1481, 1500, 1577, 1636, 2167, 3062, 3161, 3167, 3184, 3194, 3210, 3462
Zero-point energy: 330.4 kJ/mol
Entropy at 298.15 K (vibrations below 60 cm^-1 counted as 60): 405.7 J/(mol K)
Rotational constants (GHz): 4.064, 0.589, 0.516